# Computed electron affinities of radicals (isolated molecules, 298.15 K, from a machine-learned potential, ±0.5 kcal/mol)

radical               anion                  electron affinity (kcal/mol)
Fc1ccc2cccc([S])c2c1  Fc1ccc2cccc([S-])c2c1  59.5